# Geometry, computed (gas phase, Å, at the energy minimum)

26
C11H9F3O3
C -1.4039 -0.1202 -2.8970
H 2.6230 -2.3501 0.9746
C -2.7183 0.3811 -3.4099
C 1.1542 -0.7908 0.8590
O -0.3743 -0.1652 -3.5074
H 1.7946 -3.5660 -1.0021
O -1.5354 -0.5265 -1.6015
H -3.0619 1.2045 -2.7877
H 1.8365 1.3710 3.5300
C 1.3033 -2.6577 -0.6845
C 0.0524 -0.3114 0.1388
C 0.2091 -2.1830 -1.3949
H -2.6025 0.7081 -4.4365
C -0.3960 -1.0118 -0.9651
F -0.2992 2.5595 4.2241
C -0.0280 2.8395 2.9497
C 1.7697 -1.9712 0.4284
H 2.5723 -0.6047 2.4833
H -3.4609 -0.4114 -3.3477
H -0.4595 0.5920 0.4254
C 1.7100 -0.1273 2.0377
F 0.9904 3.6988 2.9472
O 0.2401 1.7306 2.2309
F -1.0782 3.4241 2.4111
C 1.3263 0.9865 2.6607
H -0.1640 -2.6984 -2.2665
SMILES: CC(=O)Oc1cccc(/C=C\OC(F)(F)F)c1

31
C15H13NO2
C 0.8600 1.7597 -1.9828
N 0.1889 -3.1715 -2.0275
C 1.9412 2.0392 -2.9792
H -0.9350 -0.7009 3.6158
H -0.5771 -2.7982 2.7148
H -2.0199 3.6665 2.1452
H -0.4918 4.0760 0.2168
H 1.0296 -3.9598 1.1353
C -0.5374 3.1118 0.7012
C -0.6238 0.5750 1.9010
H 2.8343 1.4858 -2.6936
C 0.2571 0.8301 0.8485
H 1.6145 1.7238 -3.9632
C 0.7546 -3.7851 -0.9849
H -1.5822 -0.8775 -0.3177
C -0.5361 -1.9620 2.0259
O 1.1652 2.3322 -0.7822
C -1.4287 1.6182 2.3700
H -2.0962 1.4372 3.2018
C -0.9096 -1.7101 -0.4616
C 0.5404 -3.4186 0.3367
C 0.2735 2.0799 0.2585
C -0.2993 -2.3408 0.6228
O -0.1360 1.1213 -2.1761
C -0.7066 -0.7392 2.5566
H 1.4120 -4.6128 -1.2193
H -1.0842 -1.6571 -2.5952
C -0.6311 -2.1533 -1.7476
H 2.1915 3.0970 -2.9757
C -1.3872 2.8727 1.7752
H 0.9197 0.0608 0.4806
SMILES: CC(=O)Oc1cccc(/C=C\c2ccncc2)c1

21
C10H9BrO
H 1.6264 -0.5829 -0.0927
C 0.3007 -0.7094 2.1664
O 1.4429 -1.1118 2.2524
C 2.3977 0.1777 -2.6213
C 0.6263 -0.1991 -0.2363
H 2.9776 0.0356 -1.7232
C -1.1217 0.7162 -1.6039
C -1.5384 0.2642 0.7224
H -2.2123 0.2685 1.5664
C -0.2287 -0.1994 0.8622
Br 3.4489 0.2416 -4.1769
C 1.0717 0.3082 -2.6576
C -1.9815 0.7174 -0.5139
H -0.0770 -1.1183 4.2128
H -1.5057 -1.3006 3.1697
H -2.9957 1.0723 -0.6281
H -1.4687 1.0730 -2.5649
C 0.1976 0.2668 -1.4788
H -0.9368 0.3089 3.5936
H 0.5900 0.4773 -3.6130
C -0.6134 -0.7064 3.3646
SMILES: CC(=O)c1cccc(/C=C/Br)c1

26
C11H12O2S
H 0.8050 3.2321 2.0244
C -0.7575 -1.1482 -4.6098
H 1.2548 1.2279 3.3858
H 1.4669 -2.2728 4.4763
H 0.7004 -0.6815 4.6876
C -0.2808 0.8630 -0.1615
C -1.2507 -0.3286 -2.1331
O -1.8432 1.2191 -4.1719
C -0.8627 0.7833 -1.5048
C -0.0185 -0.2644 0.6160
H 2.3283 -0.7832 4.0291
C 1.3578 -1.2786 4.0560
O 0.5456 -2.4852 2.1806
H -0.1712 3.0042 -0.2316
C 0.0261 2.1229 0.3642
H -1.0573 -1.1675 -5.6546
S -1.9996 -0.1856 -3.7333
H -0.7346 -2.1596 -4.2073
C 0.5312 -0.1454 1.8890
C 0.8277 1.1205 2.3994
C 0.7895 -1.3987 2.6655
H -0.9917 1.7165 -2.0448
H -0.2314 -1.2606 0.2542
C 0.5751 2.2516 1.6332
H 0.2044 -0.6542 -4.4931
H -1.2134 -1.3270 -1.7154
SMILES: CC(=O)c1cccc(/C=C/[S@](C)=O)c1

26
C11H12O2S
H 1.3435 0.9797 2.7298
C -2.3922 0.4570 -1.7612
H 4.4895 -0.8753 -0.2281
C 1.1702 0.4903 1.7769
C -1.3703 0.8764 -2.7843
O -3.5467 0.2380 -2.0692
O 2.2371 0.1225 -1.5640
C -1.2048 0.0654 2.3330
H -0.4989 0.2219 -2.7705
C -2.9088 0.0021 0.6340
C 3.7144 -1.6377 -0.2811
C -0.2335 0.3474 1.3695
H 3.7147 -2.2667 0.6074
H 3.2473 0.2684 1.4655
C -0.6260 0.4996 0.0366
H -1.0133 1.8827 -2.5615
H -3.2730 -0.3480 2.7175
C -2.5334 -0.1155 1.9649
C -1.9559 0.3194 -0.3345
H -3.9346 -0.1346 0.3232
H 0.1104 0.7795 -0.7043
H -0.9132 -0.0297 3.3711
C 2.2474 0.0712 1.0983
S 2.1185 -0.8341 -0.4303
H 3.8451 -2.2442 -1.1733
H -1.8337 0.8640 -3.7653
SMILES: CC(=O)c1cccc(/C=C\[S@](C)=O)c1

24
C10H12OSi
H 4.0273 -2.0825 0.5147
H -3.2964 0.6046 0.6295
H 5.1047 -0.9475 -0.3298
C 4.2121 -1.0342 0.2804
H -4.8429 2.8894 -0.8810
Si -4.2978 1.6555 -1.4823
H 0.8076 0.4900 -1.5211
C -3.0188 0.8971 -0.3792
C -1.7514 0.6987 -0.7795
H -5.4243 0.7242 -1.6958
C 3.0478 -0.4489 -0.4778
C 0.2085 -0.9797 1.9901
H 0.0429 -1.3977 2.9727
O 3.1972 0.0220 -1.5871
C 1.4870 -0.9929 1.4368
C -0.6597 0.1080 0.0079
C -0.8526 -0.4361 1.2852
H -1.4662 1.0000 -1.7834
C 0.6220 0.0831 -0.5358
H -3.6699 1.9744 -2.7792
H -1.8393 -0.4407 1.7268
H 2.3057 -1.4205 1.9972
H 4.3582 -0.5065 1.2228
C 1.6983 -0.4599 0.1676
SMILES: CC(=O)c1cccc(/C=C/[SiH3])c1